Isomers, calculated (isolated molecules, 298.15 K)

C12H18 (±0.01 eV)

isomer: relative enthalpy (eV)
- C=C(C)[C@@H]1CC[C@@H](C#CC)CC1: 0.000
- C=C(C)[C@@H]1CC[C@H](C#CC)CC1: 0.000

C6H12F3N (±0.02 eV)

- CC(C)(CN)CC(F)(F)F: 0.000
- C[C@H](CN)CCC(F)(F)F: 0.047
- C[C@H](CCCN)C(F)(F)F: 0.072
- C[C@H](CCN)CC(F)(F)F: 0.100
- C[C@H](CC(F)(F)F)N(C)C: 0.586

C9H18ClNO (±0.01 eV)

- CO/C(CC(C)(C)C)=N/CCCl: 0.000
- CO/C(CC(C)(C)C)=N\CCCl: 0.241

C4H4N4O2S (±0.02 eV)

- CC(=O)NC(=O)c1nnns1: 0.000
- N#Cc1cc(S(N)(=O)=O)[nH]n1: 0.493
- O/N=C\O/N=C\c1cnsn1: 3.021
- O/N=C\c1snnc1/C=N/O: 3.378

C10H12N8O6 (±0.04 eV)

- COC(=O)[C@H](N[C@@H](Cc1nnno1)C(=O)O)C(=O)Nc1nc[nH]n1: 0.000
- C[C@](NN)(Oc1nc(C(=O)Oc2cc(NN)ccn2)no1)[N+](=O)[O-]: 4.350

C11H12O (±0.02 eV)

- C=CCc1cccc(C(C)=O)c1: 0.000
- CC(=O)c1cccc(C2CC2)c1: 0.217
- CC#Cc1ccc(CCO)cc1: 1.061
- C=C(C)c1cccc([C@H]2CO2)c1: 1.121

C8H10O2 (±0.02 eV)

- C=C/C=C/C=C\OC(C)=O: 0.000
- C#CC/C=C/C(=O)CCO: 1.315

C7H13N3O2 (±0.02 eV)

- CC(=O)N1CCN(C(N)=O)CC1: 0.000
- CC(=O)NN1CCN(C=O)CC1: 1.454